# Calculated bonds broken and formed (gas phase, 298.15 K, bond dissociation enthalpies in kJ/mol, machine-learned potential, ±2 kJ/mol)

CC(=O)NC=CC1CC1OC(C)=O + S → CS + CC(=O)OC1CC1C=CNC=O
Broken: C-C in CC(=O)NC=CC1CC1OC(C)=O 377, S-H in S 380
Formed: C-S in CS 311, C-H in CC(=O)OC1CC1C=CNC=O 377
ΔH = 757 - 688 = 69 kJ/mol

CC(=O)NCC(C)CC1CC1 + OO → OCC1CC1 + CC(=O)NCC(C)O
Broken: C-C in CC(=O)NCC(C)CC1CC1 359, O-O in OO 210
Formed: C-O in OCC1CC1 385, C-O in CC(=O)NCC(C)O 410
ΔH = 569 - 795 = -226 kJ/mol

CC(=O)CCC(=O)CBr + OO → O=C(O)CBr + CC(=O)CCO
Broken: C-C in CC(=O)CCC(=O)CBr 360, O-O in OO 210
Formed: C-O in O=C(O)CBr 445, C-O in CC(=O)CCO 403
ΔH = 570 - 848 = -278 kJ/mol